Computed heats of reaction (isolated molecules, 298.15 K, ±2 kJ/mol):

reaction	heat of reaction (kJ/mol)	ΔG (kJ/mol)
O=CC1CC(S)CO1 + chlorine (ClCl) → O=CC1(Cl)CC(S)CO1 + hydrogen chloride (Cl)	-137	-137
O=CC1CC(S)CO1 + methane (C) → formaldehyde (C=O) + CC1CC(S)CO1	35	29
O=CC1CC(S)CO1 + hydrogen cyanide (C#N) → N#CC(O)C1CC(S)CO1	-69	-22
O=CC1CC(S)CO1 + hydrogen peroxide (OO) → O=C(O)C1CC(S)CO1 + water (O)	-367	-362
On1cccc1 + nitric acid (O[N+](=O)[O-]) → O=[N+]([O-])c1cccn1O + water (O)	-130	-122
On1cccc1 + nitric acid (O[N+](=O)[O-]) → O=[N+]([O-])c1ccn(O)c1 + water (O)	-128	-122
On1cccc1 + chlorine (ClCl) → On1cccc1Cl + hydrogen chloride (Cl)	-108	-107
On1cccc1 + chlorine (ClCl) → On1ccc(Cl)c1 + hydrogen chloride (Cl)	-112	-111
CCC(CC#N)C(C)=O + hydrogen ([H][H]) → CCC(CC#N)C(C)O	-56	-19
CCC(CC#N)C(C)=O + methanol (CO) → CCC(CC#N)C(C)(O)OC	-31	29
CCC(CC#N)C(C)=O + methane (C) → ethane (CC) + CCC(C=O)CC#N	40	37
CCC(CC#N)C(C)=O + methane (C) → CCC#N + CCCC(C)=O	14	3
C#CCOO + chlorine (ClCl) → C#CC(Cl)OO + hydrogen chloride (Cl)	-119	-116
C#CCOO + dimethyl sulfide (CSC) → hydroxymethylacetylene (C#CCO) + dimethyl sulfoxide (CS(C)=O)	-188	-187
C#CCOO → formylacetylene (C#CC=O) + water (O)	-235	-280
C#CCOO + methane (C) → propyne (C#CC) + methyl hydroperoxide (COO)	7	1